# Conformers (calculated, isolated molecules, atoms numbered as in the SMILES, hydrogens last, machine-learned potential, ±0.1 kcal/mol)

## CC/C=C\COOC

conformer: shape | ΔE (kcal/mol)
1: C1-C2-C3-C4 115°; C3-C4-C5-O6 -107°; C4-C5-O6-O7 70°; C5-O6-O7-C8 -124° | 0.00
2: C1-C2-C3-C4 -110°; C3-C4-C5-O6 -115°; C4-C5-O6-O7 -174°; C5-O6-O7-C8 -118° | 1.20
3: C1-C2-C3-C4 -110°; C3-C4-C5-O6 -111°; C4-C5-O6-O7 -176°; C5-O6-O7-C8 112° | 1.20
4: C1-C2-C3-C4 -112°; C3-C4-C5-O6 -116°; C4-C5-O6-O7 -172°; C5-O6-O7-C8 -128° | 1.21

## CC/C=C\COS(C)(=O)=O

1: C1-C2-C3-C4 -111°; C3-C4-C5-O6 -118°; C4-C5-O6-S7 83°; C5-O6-S7-C8 -94° | 0.00
2: C1-C2-C3-C4 118°; C3-C4-C5-O6 -112°; C4-C5-O6-S7 77°; C5-O6-S7-C8 154° | 0.52
3: C1-C2-C3-C4 -109°; C3-C4-C5-O6 -118°; C4-C5-O6-S7 74°; C5-O6-S7-C8 151° | 1.17
4: C1-C2-C3-C4 121°; C3-C4-C5-O6 -115°; C4-C5-O6-S7 -177°; C5-O6-S7-C8 -179° | 1.19
5: C1-C2-C3-C4 -112°; C3-C4-C5-O6 -116°; C4-C5-O6-S7 -177°; C5-O6-S7-C8 -179° | 1.21

## CCC/C=C/CBr

1: C1-C2-C3-C4 -64°; C2-C3-C4-C5 120°; C4-C5-C6-Br7 113° | 0.00
2: C1-C2-C3-C4 -180°; C2-C3-C4-C5 -118°; C4-C5-C6-Br7 -115° | 0.08
3: C1-C2-C3-C4 -179°; C2-C3-C4-C5 -116°; C4-C5-C6-Br7 115° | 0.14
4: C1-C2-C3-C4 65°; C2-C3-C4-C5 -118°; C4-C5-C6-Br7 115° | 0.22
5: C1-C2-C3-C4 179°; C2-C3-C4-C5 1°; C4-C5-C6-Br7 115° | 0.37

## CCC/C=C\CBr

1: C1-C2-C3-C4 68°; C2-C3-C4-C5 -113°; C4-C5-C6-Br7 112° | 0.00
2: C1-C2-C3-C4 178°; C2-C3-C4-C5 113°; C4-C5-C6-Br7 -100° | 0.22
3: C1-C2-C3-C4 69°; C2-C3-C4-C5 -110°; C4-C5-C6-Br7 -107° | 0.24
4: C1-C2-C3-C4 177°; C2-C3-C4-C5 110°; C4-C5-C6-Br7 111° | 0.39
5: C1-C2-C3-C4 61°; C2-C3-C4-C5 103°; C4-C5-C6-Br7 110° | 0.92

## CCC/C=C/CC(=O)OC

1: C1-C2-C3-C4 65°; C2-C3-C4-C5 -116°; C4-C5-C6-C7 -126°; C5-C6-C7-O8 -10°; C6-C7-O9-C10 178° | 0.00
2: C1-C2-C3-C4 -179°; C2-C3-C4-C5 -116°; C4-C5-C6-C7 -125°; C5-C6-C7-O8 -12°; C6-C7-O9-C10 178° | 0.02
3: C1-C2-C3-C4 179°; C2-C3-C4-C5 120°; C4-C5-C6-C7 -126°; C5-C6-C7-O8 -13°; C6-C7-O9-C10 178° | 0.08
4: C1-C2-C3-C4 -64°; C2-C3-C4-C5 121°; C4-C5-C6-C7 -126°; C5-C6-C7-O8 -13°; C6-C7-O9-C10 179° | 0.16
5: C1-C2-C3-C4 65°; C2-C3-C4-C5 -117°; C4-C5-C6-C7 -123°; C5-C6-C7-O8 -51°; C6-C7-O9-C10 180° | 0.22

## CCC/C=C/CC(=O)OO

1: C1-C2-C3-C4 -179°; C2-C3-C4-C5 -117°; C4-C5-C6-C7 -121°; C5-C6-C7-O8 -55°; C6-C7-O9-O10 -180°; hydrogen bond O10-H···O8 1.84 Å | 0.00
2: C1-C2-C3-C4 65°; C2-C3-C4-C5 -119°; C4-C5-C6-C7 -122°; C5-C6-C7-O8 -56°; C6-C7-O9-O10 -180°; hydrogen bond O10-H···O8 1.84 Å | 0.02
3: C1-C2-C3-C4 178°; C2-C3-C4-C5 117°; C4-C5-C6-C7 -121°; C5-C6-C7-O8 -53°; C6-C7-O9-O10 180°; hydrogen bond O10-H···O8 1.84 Å | 0.04
4: C1-C2-C3-C4 -178°; C2-C3-C4-C5 -118°; C4-C5-C6-C7 -111°; C5-C6-C7-O8 80°; C6-C7-O9-O10 177°; hydrogen bond O10-H···O8 1.84 Å | 0.48
5: C1-C2-C3-C4 65°; C2-C3-C4-C5 115°; C4-C5-C6-C7 -124°; C5-C6-C7-O8 -50°; C6-C7-O9-O10 179°; hydrogen bond O10-H···O8 1.84 Å | 0.63